**Computed bond dissociation enthalpy by substituent (gas phase, 298.15 K, ±2 kJ/mol)**

substituent,molecule,product,bond dissociation enthalpy (kJ/mol)
carbamoyl,NC(=O)CNC(=O)NCF,NC(=O)CNC(=O)[N]CF + [H],439.9
fluoro,O=C(NCF)NCF,O=C([N]CF)NCF + [H],444.0
acetamido,CC(=O)NCNC(=O)NCF,CC(=O)NCNC(=O)[N]CF + [H],444.6
chloro,O=C(NCF)NCCl,O=C([N]CF)NCCl + [H],442.7
H,CNC(=O)NCF,CNC(=O)[N]CF + [H],435.6
carboxy,O=C(O)CNC(=O)NCF,O=C(O)CNC(=O)[N]CF + [H],440.1
mercapto,O=C(NCF)NCS,O=C([N]CF)NCS + [H],440.5
cyclopropyl,O=C(NCF)NCC1CC1,O=C([N]CF)NCC1CC1 + [H],435.6
hydroxy,O=C(NCO)NCF,O=C([N]CF)NCO + [H],444.2
methyl,CCNC(=O)NCF,CCNC(=O)[N]CF + [H],435.7
formyl,O=CCNC(=O)NCF,O=CCNC(=O)[N]CF + [H],440.6
methylsulfonyl,CS(=O)(=O)CNC(=O)NCF,CS(=O)(=O)CNC(=O)[N]CF + [H],446.0
methylthio,CSCNC(=O)NCF,CSCNC(=O)[N]CF + [H],438.7
phenyl,O=C(NCF)NCc1ccccc1,O=C([N]CF)NCc1ccccc1 + [H],436.7
ethyl,CCCNC(=O)NCF,CCCNC(=O)[N]CF + [H],435.8
cyano,N#CCNC(=O)NCF,N#CCNC(=O)[N]CF + [H],442.4
methoxy,COCNC(=O)NCF,COCNC(=O)[N]CF + [H],443.2
trifluoromethyl,O=C(NCF)NCC(F)(F)F,O=C([N]CF)NCC(F)(F)F + [H],441.1
acetoxy,CC(=O)OCNC(=O)NCF,CC(=O)OCNC(=O)[N]CF + [H],444.6
vinyl,C=CCNC(=O)NCF,C=CCNC(=O)[N]CF + [H],437.6
hydroxymethyl,O=C(NCF)NCCO,O=C([N]CF)NCCO + [H],438.7
benzyl,O=C(NCF)NCCc1ccccc1,O=C([N]CF)NCCc1ccccc1 + [H],438.0
methoxycarbonyl,COC(=O)CNC(=O)NCF,COC(=O)CNC(=O)[N]CF + [H],439.4
ethynyl,C#CCNC(=O)NCF,C#CCNC(=O)[N]CF + [H],438.3
acetyl,CC(=O)CNC(=O)NCF,CC(=O)CNC(=O)[N]CF + [H],440.1
isopropyl,CC(C)CNC(=O)NCF,CC(C)CNC(=O)[N]CF + [H],433.9
amino,NCNC(=O)NCF,NCNC(=O)[N]CF + [H],435.7
tert-butyl,CC(C)(C)CNC(=O)NCF,CC(C)(C)CNC(=O)[N]CF + [H],434.3
aminomethyl,NCCNC(=O)NCF,NCCNC(=O)[N]CF + [H],436.5
nitro,O=C(NCF)NC[N+](=O)[O-],O=C([N]CF)NC[N+](=O)[O-] + [H],445.0
dimethylamino,CN(C)CNC(=O)NCF,CN(C)CNC(=O)[N]CF + [H],444.5
bromo,O=C(NCF)NCBr,O=C([N]CF)NCBr + [H],440.6

substituent,molecule,product,bond dissociation enthalpy (kJ/mol)
hydroxy,C#CCNc1cccc(O)c1,C#CCNc1[c]ccc(O)c1 + [H],475.3
hydroxymethyl,C#CCNc1cccc(CO)c1,C#CCNc1[c]ccc(CO)c1 + [H],471.5
acetyl,C#CCNc1cccc(C(C)=O)c1,C#CCNc1[c]ccc(C(C)=O)c1 + [H],471.4
methoxycarbonyl,C#CCNc1cccc(C(=O)OC)c1,C#CCNc1[c]ccc(C(=O)OC)c1 + [H],471.2
ethyl,C#CCNc1cccc(CC)c1,C#CCNc1[c]ccc(CC)c1 + [H],472.5
aminomethyl,C#CCNc1cccc(CN)c1,C#CCNc1[c]ccc(CN)c1 + [H],472.8
isopropyl,C#CCNc1cccc(C(C)C)c1,C#CCNc1[c]ccc(C(C)C)c1 + [H],471.5
cyano,C#CCNc1cccc(C#N)c1,C#CCNc1[c]ccc(C#N)c1 + [H],473.1
bromo,C#CCNc1cccc(Br)c1,C#CCNc1[c]ccc(Br)c1 + [H],473.8
formyl,C#CCNc1cccc(C=O)c1,C#CCNc1[c]ccc(C=O)c1 + [H],471.7
methoxy,C#CCNc1cccc(OC)c1,C#CCNc1[c]ccc(OC)c1 + [H],476.4
fluoro,C#CCNc1cccc(F)c1,C#CCNc1[c]ccc(F)c1 + [H],475.4
cyclopropyl,C#CCNc1cccc(C2CC2)c1,C#CCNc1[c]ccc(C2CC2)c1 + [H],472.4
methylsulfonyl,C#CCNc1cccc(S(C)(=O)=O)c1,C#CCNc1[c]ccc(S(C)(=O)=O)c1 + [H],473.5
trifluoromethyl,C#CCNc1cccc(C(F)(F)F)c1,C#CCNc1[c]ccc(C(F)(F)F)c1 + [H],472.9
dimethylamino,C#CCNc1cccc(N(C)C)c1,C#CCNc1[c]ccc(N(C)C)c1 + [H],476.5
chloro,C#CCNc1cccc(Cl)c1,C#CCNc1[c]ccc(Cl)c1 + [H],474.0
mercapto,C#CCNc1cccc(S)c1,C#CCNc1[c]ccc(S)c1 + [H],474.0
amino,C#CCNc1cccc(N)c1,C#CCNc1[c]ccc(N)c1 + [H],475.6
tert-butyl,C#CCNc1cccc(C(C)(C)C)c1,C#CCNc1[c]ccc(C(C)(C)C)c1 + [H],473.3
acetoxy,C#CCNc1cccc(OC(C)=O)c1,C#CCNc1[c]ccc(OC(C)=O)c1 + [H],473.6
H,C#CCNc1ccccc1,C#CCNc1[c]cccc1 + [H],470.5
methyl,C#CCNc1cccc(C)c1,C#CCNc1[c]ccc(C)c1 + [H],472.0
carboxy,C#CCNc1cccc(C(=O)O)c1,C#CCNc1[c]ccc(C(=O)O)c1 + [H],471.4
carbamoyl,C#CCNc1cccc(C(N)=O)c1,C#CCNc1[c]ccc(C(N)=O)c1 + [H],471.7
methylthio,C#CCNc1cccc(SC)c1,C#CCNc1[c]ccc(SC)c1 + [H],473.4
nitro,C#CCNc1cccc([N+](=O)[O-])c1,C#CCNc1[c]ccc([N+](=O)[O-])c1 + [H],474.0
phenyl,C#CCNc1cccc(-c2ccccc2)c1,C#CCNc1[c]ccc(-c2ccccc2)c1 + [H],474.6
ethynyl,C#CCNc1cccc(C#C)c1,C#CCNc1[c]ccc(C#C)c1 + [H],472.0
vinyl,C#CCNc1cccc(C=C)c1,C#CCNc1[c]ccc(C=C)c1 + [H],473.2
acetamido,C#CCNc1cccc(NC(C)=O)c1,C#CCNc1[c]ccc(NC(C)=O)c1 + [H],473.8
benzyl,C#CCNc1cccc(Cc2ccccc2)c1,C#CCNc1[c]ccc(Cc2ccccc2)c1 + [H],474.4

substituent,molecule,product,bond dissociation enthalpy (kJ/mol)
2-thienyl,CC(=O)CC(=O)CC(O)c1cccs1,CC(=O)[CH]C(=O)CC(O)c1cccs1 + [H],385.3
4-fluorophenyl,CC(=O)CC(=O)CC(O)c1ccc(F)cc1,CC(=O)[CH]C(=O)CC(O)c1ccc(F)cc1 + [H],389.8
trifluoromethyl,CC(=O)CC(=O)CC(O)C(F)(F)F,CC(=O)[CH]C(=O)CC(O)C(F)(F)F + [H],389.1
fluoromethyl,CC(=O)CC(=O)CC(O)CF,CC(=O)[CH]C(=O)CC(O)CF + [H],386.0
phenyl,CC(=O)CC(=O)CC(O)c1ccccc1,CC(=O)[CH]C(=O)CC(O)c1ccccc1 + [H],389.5
H,CC(=O)CC(=O)CCO,CC(=O)[CH]C(=O)CCO + [H],384.3